Computed bond strengths of N#CC=CC=O (gas phase, 298.15 K, ±0.4 kcal/mol)

bond	radicals formed	bond dissociation enthalpy (kcal/mol)
C-C	[C]#N + [CH]=CC=O	130.1
C-H	N#CC=[C]C=O + [H]	112.5
C-H	N#C[C]=CC=O + [H]	106.6
C-C	[CH]=CC#N + [CH]=O	96.8
C-H	N#CC=C[C]=O + [H]	91.0